**Calculated interaction energies (isolated molecules, molecules kept rigid in the shapes that they have in contact, zero with the same shapes far apart, machine-learned potential, ±0.004 eV)**

sulfur dioxide, O=S=O and neopentane, CC(C)(C)C, S···C:

| distance (Å) | interaction energy (eV) |
| --- | --- |
| 3.22 | -0.042 |
| 3.42 | -0.078 |
| 3.62 | -0.086 |
| 3.82 | -0.080 |
| 4.02 | -0.069 |
| 4.32 | -0.053 |
| 4.62 | -0.039 |
| 5.12 | -0.023 |
| 5.62 | -0.013 |
| 6.62 | -0.006 |
| 7.62 | -0.002 |
| 9.62 | -0.001 |

C/N=C(/C)O and acetaldehyde, CC=O, H···O:

| distance (Å) | interaction energy (eV) |
| --- | --- |
| 1.52 | -0.122 |
| 1.72 | -0.299 |
| 1.92 | -0.337 |
| 2.12 | -0.317 |
| 2.32 | -0.276 |
| 2.62 | -0.210 |
| 2.92 | -0.156 |
| 3.42 | -0.095 |
| 3.92 | -0.060 |
| 4.92 | -0.028 |
| 5.92 | -0.014 |
| 7.92 | -0.005 |

N[C@@H](O)Cl and N-methylacetamide, CNC(C)=O, H···O:

| distance (Å) | interaction energy (eV) |
| --- | --- |
| 1.38 | -0.373 |
| 1.58 | -0.663 |
| 1.78 | -0.726 |
| 1.98 | -0.691 |
| 2.18 | -0.619 |
| 2.48 | -0.499 |
| 2.78 | -0.391 |
| 3.28 | -0.259 |
| 3.78 | -0.174 |
| 4.78 | -0.085 |
| 5.78 | -0.045 |
| 7.78 | -0.018 |

bromide, [Br-] and pyridine, c1ccncc1, Br···C:

| distance (Å) | interaction energy (eV) |
| --- | --- |
| 3.17 | -0.376 |
| 3.37 | -0.471 |
| 3.57 | -0.494 |
| 3.77 | -0.480 |
| 3.97 | -0.449 |
| 4.27 | -0.392 |
| 4.57 | -0.337 |
| 5.07 | -0.262 |
| 5.57 | -0.206 |
| 6.57 | -0.132 |
| 7.57 | -0.091 |
| 9.57 | -0.054 |

dimethyl sulfide, CSC and acetic acid, CC(=O)O, S···H:

| distance (Å) | interaction energy (eV) |
| --- | --- |
| 1.84 | -0.165 |
| 2.04 | -0.360 |
| 2.24 | -0.404 |
| 2.44 | -0.380 |
| 2.64 | -0.331 |
| 2.94 | -0.251 |
| 3.24 | -0.184 |
| 3.74 | -0.108 |
| 4.24 | -0.066 |
| 5.24 | -0.028 |
| 6.24 | -0.013 |
| 8.24 | -0.004 |

hydrogen bromide, Br and fluorine, FF, Br···F:

| distance (Å) | interaction energy (eV) |
| --- | --- |
| 2.83 | -0.002 |
| 3.03 | -0.025 |
| 3.23 | -0.031 |
| 3.43 | -0.029 |
| 3.63 | -0.024 |
| 3.93 | -0.017 |
| 4.23 | -0.012 |
| 4.73 | -0.006 |
| 5.23 | -0.003 |
| 6.23 | -0.001 |
| 7.23 | 0.000 |
| 9.23 | 0.000 |